**Computed effects of one substituent (gas phase, 298.15 K, ±2 kJ/mol)**

**Bond dissociation enthalpy**

substituent: molecule | product | bond dissociation enthalpy (kJ/mol)
- 4-fluorophenyl: N#CCNC(=O)Nc1ccc(F)cc1 | N#CC[N]C(=O)Nc1ccc(F)cc1 + [H] | 421.0
- ethyl: CCNC(=O)NCC#N | CCNC(=O)[N]CC#N + [H] | 425.3
- isopropyl: CC(C)NC(=O)NCC#N | CC(C)NC(=O)[N]CC#N + [H] | 426.1
- methyl: CNC(=O)NCC#N | CNC(=O)[N]CC#N + [H] | 426.2
- aminomethyl: N#CCNC(=O)NCN | N#CC[N]C(=O)NCN + [H] | 430.8
- 2-oxopropyl: CC(=O)CNC(=O)NCC#N | CC(=O)CNC(=O)[N]CC#N + [H] | 431.8
- H: N#CCNC(N)=O | N#CC[N]C(N)=O + [H] | 434.0
- cyanomethyl: N#CCNC(=O)NCC#N | N#CC[N]C(=O)NCC#N + [H] | 435.1
- oxiranyl: N#CCNC(=O)NC1CO1 | N#CC[N]C(=O)NC1CO1 + [H] | 435.1
- silyl: N#CCNC(=O)N[SiH3] | N#CC[N]C(=O)N[SiH3] + [H] | 436.8
- methoxymethyl: COCNC(=O)NCC#N | COCNC(=O)[N]CC#N + [H] | 437.1
- acetyl: CC(=O)NC(=O)NCC#N | CC(=O)NC(=O)[N]CC#N + [H] | 467.9

**Oxime formation with NO**

substituent: molecule | product | reaction enthalpy (kJ/mol)
- acetoxy: CC(=O)OCC(CC=O)OC(F)(F)F | CC(=O)OCC(CC=NO)OC(F)(F)F + O | -59.2
- ethynyl: C#CCC(CC=O)OC(F)(F)F | C#CCC(CC=NO)OC(F)(F)F + O | -58.0
- isopropenyl: C=C(C)CC(CC=O)OC(F)(F)F | C=C(C)CC(CC=NO)OC(F)(F)F + O | -56.6
- H: CC(CC=O)OC(F)(F)F | CC(CC=NO)OC(F)(F)F + O | -54.9
- 4-methylphenyl: Cc1ccc(CC(CC=O)OC(F)(F)F)cc1 | Cc1ccc(CC(CC=NO)OC(F)(F)F)cc1 + O | -54.3
- ethyl: CCCC(CC=O)OC(F)(F)F | CCCC(CC=NO)OC(F)(F)F + O | -54.1
- hydroxymethyl: O=CCC(CCO)OC(F)(F)F | OCCC(CC=NO)OC(F)(F)F + O | -53.6

**Proton affinity**

substituent: molecule | product | proton affinity (kJ/mol)
- fluoro: O=[N+]([O-])c1ccnc(F)n1 | O=[N+]([O-])c1ccnc(F)[nH+]1 | 795.6
- trifluoromethyl: O=[N+]([O-])c1ccnc(C(F)(F)F)n1 | O=[N+]([O-])c1ccnc(C(F)(F)F)[nH+]1 | 799.5
- chloro: O=[N+]([O-])c1ccnc(Cl)n1 | O=[N+]([O-])c1ccnc(Cl)[nH+]1 | 817.4
- bromo: O=[N+]([O-])c1ccnc(Br)n1 | O=[N+]([O-])c1ccnc(Br)[nH+]1 | 823.0
- formyl: O=Cc1nccc([N+](=O)[O-])n1 | O=Cc1nccc([N+](=O)[O-])[nH+]1 | 832.9
- carboxy: O=C(O)c1nccc([N+](=O)[O-])n1 | O=C(O)c1nccc([N+](=O)[O-])[nH+]1 | 835.0
- mercapto: O=[N+]([O-])c1ccnc(S)n1 | O=[N+]([O-])c1ccnc(S)[nH+]1 | 841.1
- hydroxy: O=[N+]([O-])c1ccnc(O)n1 | O=[N+]([O-])c1ccnc(O)[nH+]1 | 843.1
- acetyl: CC(=O)c1nccc([N+](=O)[O-])n1 | CC(=O)c1nccc([N+](=O)[O-])[nH+]1 | 855.6
- vinyl: C=Cc1nccc([N+](=O)[O-])n1 | C=Cc1nccc([N+](=O)[O-])[nH+]1 | 859.6
- methylthio: CSc1nccc([N+](=O)[O-])n1 | CSc1nccc([N+](=O)[O-])[nH+]1 | 861.4
- ethyl: CCc1nccc([N+](=O)[O-])n1 | CCc1nccc([N+](=O)[O-])[nH+]1 | 861.7
- cyclopropyl: O=[N+]([O-])c1ccnc(C2CC2)n1 | O=[N+]([O-])c1ccnc(C2CC2)[nH+]1 | 862.3
- methoxy: COc1nccc([N+](=O)[O-])n1 | COc1nccc([N+](=O)[O-])[nH+]1 | 863.7
- amino: Nc1nccc([N+](=O)[O-])n1 | Nc1nccc([N+](=O)[O-])[nH+]1 | 865.1
- hydroxymethyl: O=[N+]([O-])c1ccnc(CO)n1 | O=[N+]([O-])c1ccnc(CO)[nH+]1 | 867.9
- tert-butyl: CC(C)(C)c1nccc([N+](=O)[O-])n1 | CC(C)(C)c1nccc([N+](=O)[O-])[nH+]1 | 876.8
- aminomethyl: NCc1nccc([N+](=O)[O-])n1 | NCc1nccc([N+](=O)[O-])[nH+]1 | 891.7
- acetamido: CC(=O)Nc1nccc([N+](=O)[O-])n1 | CC(=O)Nc1nccc([N+](=O)[O-])[nH+]1 | 893.3
- dimethylamino: CN(C)c1nccc([N+](=O)[O-])n1 | CN(C)c1nccc([N+](=O)[O-])[nH+]1 | 899.1